## Bond dissociation enthalpy by substituent (calculated, isolated molecules, 298.15 K, machine-learned potential, ±3 kJ/mol)

{"substituent": "H", "molecule": "benzylbenzene, c1ccc(Cc2ccccc2)cc1", "product": "[c]1ccccc1Cc1ccccc1 + [H]", "bond_dissociation_enthalpy_kj_per_mol": 471.0}
{"substituent": "isopropyl", "molecule": "CC(C)c1cccc(Cc2ccccc2)c1", "product": "CC(C)c1cc[c]c(Cc2ccccc2)c1 + [H]", "bond_dissociation_enthalpy_kj_per_mol": 471.6}
{"substituent": "carbamoyl", "molecule": "NC(=O)c1cccc(Cc2ccccc2)c1", "product": "NC(=O)c1cc[c]c(Cc2ccccc2)c1 + [H]", "bond_dissociation_enthalpy_kj_per_mol": 471.7}
{"substituent": "formyl", "molecule": "O=Cc1cccc(Cc2ccccc2)c1", "product": "O=Cc1cc[c]c(Cc2ccccc2)c1 + [H]", "bond_dissociation_enthalpy_kj_per_mol": 471.7}
{"substituent": "hydroxymethyl", "molecule": "OCc1cccc(Cc2ccccc2)c1", "product": "OCc1cc[c]c(Cc2ccccc2)c1 + [H]", "bond_dissociation_enthalpy_kj_per_mol": 471.9}
{"substituent": "ethyl", "molecule": "CCc1cccc(Cc2ccccc2)c1", "product": "CCc1cc[c]c(Cc2ccccc2)c1 + [H]", "bond_dissociation_enthalpy_kj_per_mol": 472.2}
{"substituent": "aminomethyl", "molecule": "NCc1cccc(Cc2ccccc2)c1", "product": "NCc1cc[c]c(Cc2ccccc2)c1 + [H]", "bond_dissociation_enthalpy_kj_per_mol": 472.2}
{"substituent": "ethynyl", "molecule": "C#Cc1cccc(Cc2ccccc2)c1", "product": "C#Cc1cc[c]c(Cc2ccccc2)c1 + [H]", "bond_dissociation_enthalpy_kj_per_mol": 472.4}
{"substituent": "carboxy", "molecule": "O=C(O)c1cccc(Cc2ccccc2)c1", "product": "O=C(O)c1cc[c]c(Cc2ccccc2)c1 + [H]", "bond_dissociation_enthalpy_kj_per_mol": 472.5}
{"substituent": "vinyl", "molecule": "C=Cc1cccc(Cc2ccccc2)c1", "product": "C=Cc1cc[c]c(Cc2ccccc2)c1 + [H]", "bond_dissociation_enthalpy_kj_per_mol": 472.7}
{"substituent": "cyclopropyl", "molecule": "c1ccc(Cc2cccc(C3CC3)c2)cc1", "product": "[c]1ccc(C2CC2)cc1Cc1ccccc1 + [H]", "bond_dissociation_enthalpy_kj_per_mol": 472.9}
{"substituent": "trifluoromethyl", "molecule": "FC(F)(F)c1cccc(Cc2ccccc2)c1", "product": "FC(F)(F)c1cc[c]c(Cc2ccccc2)c1 + [H]", "bond_dissociation_enthalpy_kj_per_mol": 473.3}
{"substituent": "acetamido", "molecule": "CC(=O)Nc1cccc(Cc2ccccc2)c1", "product": "CC(=O)Nc1cc[c]c(Cc2ccccc2)c1 + [H]", "bond_dissociation_enthalpy_kj_per_mol": 473.5}
{"substituent": "methylthio", "molecule": "CSc1cccc(Cc2ccccc2)c1", "product": "CSc1cc[c]c(Cc2ccccc2)c1 + [H]", "bond_dissociation_enthalpy_kj_per_mol": 474.1}
{"substituent": "bromo", "molecule": "Brc1cccc(Cc2ccccc2)c1", "product": "Brc1cc[c]c(Cc2ccccc2)c1 + [H]", "bond_dissociation_enthalpy_kj_per_mol": 474.2}
{"substituent": "nitro", "molecule": "O=[N+]([O-])c1cccc(Cc2ccccc2)c1", "product": "O=[N+]([O-])c1cc[c]c(Cc2ccccc2)c1 + [H]", "bond_dissociation_enthalpy_kj_per_mol": 474.3}
{"substituent": "acetoxy", "molecule": "CC(=O)Oc1cccc(Cc2ccccc2)c1", "product": "CC(=O)Oc1cc[c]c(Cc2ccccc2)c1 + [H]", "bond_dissociation_enthalpy_kj_per_mol": 474.9}
{"substituent": "fluoro", "molecule": "Fc1cccc(Cc2ccccc2)c1", "product": "Fc1cc[c]c(Cc2ccccc2)c1 + [H]", "bond_dissociation_enthalpy_kj_per_mol": 474.9}
{"substituent": "amino", "molecule": "Nc1cccc(Cc2ccccc2)c1", "product": "Nc1cc[c]c(Cc2ccccc2)c1 + [H]", "bond_dissociation_enthalpy_kj_per_mol": 475.5}
{"substituent": "hydroxy", "molecule": "Oc1cccc(Cc2ccccc2)c1", "product": "Oc1cc[c]c(Cc2ccccc2)c1 + [H]", "bond_dissociation_enthalpy_kj_per_mol": 475.6}

{"substituent": "benzyl", "molecule": "O=NC(CCc1ccccc1)C(=O)O", "product": "O=N[C](CCc1ccccc1)C(=O)O + [H]", "bond_dissociation_enthalpy_kj_per_mol": 270.2}
{"substituent": "phenyl", "molecule": "O=NC(Cc1ccccc1)C(=O)O", "product": "O=N[C](Cc1ccccc1)C(=O)O + [H]", "bond_dissociation_enthalpy_kj_per_mol": 270.9}
{"substituent": "H", "molecule": "CC(N=O)C(=O)O", "product": "C[C](N=O)C(=O)O + [H]", "bond_dissociation_enthalpy_kj_per_mol": 271.5}
{"substituent": "chloromethyl", "molecule": "O=NC(CCCl)C(=O)O", "product": "O=N[C](CCCl)C(=O)O + [H]", "bond_dissociation_enthalpy_kj_per_mol": 271.9}
{"substituent": "dihydroxyboryl", "molecule": "O=NC(CB(O)O)C(=O)O", "product": "O=N[C](CB(O)O)C(=O)O + [H]", "bond_dissociation_enthalpy_kj_per_mol": 275.3}
{"substituent": "4-(trifluoromethyl)phenyl", "molecule": "O=NC(Cc1ccc(C(F)(F)F)cc1)C(=O)O", "product": "O=N[C](Cc1ccc(C(F)(F)F)cc1)C(=O)O + [H]", "bond_dissociation_enthalpy_kj_per_mol": 285.4}

{"substituent": "hydroxymethyl", "molecule": "NC(=O)CCCCCCO", "product": "NC(=O)[CH]CCCCCO + [H]", "bond_dissociation_enthalpy_kj_per_mol": 386.0}
{"substituent": "aminomethyl", "molecule": "NCCCCCCC(N)=O", "product": "NCCCCC[CH]C(N)=O + [H]", "bond_dissociation_enthalpy_kj_per_mol": 390.5}
{"substituent": "ethynyl", "molecule": "C#CCCCCCC(N)=O", "product": "C#CCCCC[CH]C(N)=O + [H]", "bond_dissociation_enthalpy_kj_per_mol": 391.4}
{"substituent": "mercapto", "molecule": "NC(=O)CCCCCS", "product": "NC(=O)[CH]CCCCS + [H]", "bond_dissociation_enthalpy_kj_per_mol": 391.5}
{"substituent": "fluoro", "molecule": "NC(=O)CCCCCF", "product": "NC(=O)[CH]CCCCF + [H]", "bond_dissociation_enthalpy_kj_per_mol": 392.0}
{"substituent": "cyano", "molecule": "N#CCCCCCC(N)=O", "product": "N#CCCCC[CH]C(N)=O + [H]", "bond_dissociation_enthalpy_kj_per_mol": 392.3}
{"substituent": "methyl", "molecule": "CCCCCCC(N)=O", "product": "CCCCC[CH]C(N)=O + [H]", "bond_dissociation_enthalpy_kj_per_mol": 392.8}
{"substituent": "methoxycarbonyl", "molecule": "COC(=O)CCCCCC(N)=O", "product": "COC(=O)CCCC[CH]C(N)=O + [H]", "bond_dissociation_enthalpy_kj_per_mol": 393.5}
{"substituent": "carboxy", "molecule": "NC(=O)CCCCCC(=O)O", "product": "NC(=O)[CH]CCCCC(=O)O + [H]", "bond_dissociation_enthalpy_kj_per_mol": 394.1}
{"substituent": "H", "molecule": "CCCCCC(N)=O", "product": "CCCC[CH]C(N)=O + [H]", "bond_dissociation_enthalpy_kj_per_mol": 394.4}
{"substituent": "acetamido", "molecule": "CC(=O)NCCCCCC(N)=O", "product": "CC(=O)NCCCC[CH]C(N)=O + [H]", "bond_dissociation_enthalpy_kj_per_mol": 394.5}
{"substituent": "bromo", "molecule": "NC(=O)CCCCCBr", "product": "NC(=O)[CH]CCCCBr + [H]", "bond_dissociation_enthalpy_kj_per_mol": 395.3}
{"substituent": "chloro", "molecule": "NC(=O)CCCCCCl", "product": "NC(=O)[CH]CCCCCl + [H]", "bond_dissociation_enthalpy_kj_per_mol": 395.4}
{"substituent": "acetoxy", "molecule": "CC(=O)OCCCCCC(N)=O", "product": "CC(=O)OCCCC[CH]C(N)=O + [H]", "bond_dissociation_enthalpy_kj_per_mol": 395.9}
{"substituent": "nitro", "molecule": "NC(=O)CCCCC[N+](=O)[O-]", "product": "NC(=O)[CH]CCCC[N+](=O)[O-] + [H]", "bond_dissociation_enthalpy_kj_per_mol": 396.8}
{"substituent": "phenyl", "molecule": "NC(=O)CCCCCc1ccccc1", "product": "NC(=O)[CH]CCCCc1ccccc1 + [H]", "bond_dissociation_enthalpy_kj_per_mol": 399.3}
{"substituent": "benzyl", "molecule": "NC(=O)CCCCCCc1ccccc1", "product": "NC(=O)[CH]CCCCCc1ccccc1 + [H]", "bond_dissociation_enthalpy_kj_per_mol": 400.8}
{"substituent": "methylsulfonyl", "molecule": "CS(=O)(=O)CCCCCC(N)=O", "product": "CS(=O)(=O)CCCC[CH]C(N)=O + [H]", "bond_dissociation_enthalpy_kj_per_mol": 402.8}
{"substituent": "acetyl", "molecule": "CC(=O)CCCCCC(N)=O", "product": "CC(=O)CCCC[CH]C(N)=O + [H]", "bond_dissociation_enthalpy_kj_per_mol": 403.1}
{"substituent": "formyl", "molecule": "NC(=O)CCCCCC=O", "product": "NC(=O)[CH]CCCCC=O + [H]", "bond_dissociation_enthalpy_kj_per_mol": 405.8}